Computed proton affinities (gas phase, 298.15 K, ±2 kJ/mol)

O=C(O)c1cnccc1C1CC1:

| ion formed | atom | proton affinity (kJ/mol) |
| --- | --- | --- |
| O=C(O)c1c[nH+]ccc1C1CC1 | N | 944.3 |
| OC(=[OH+])c1cnccc1C1CC1 | O | 844.6 |

CSc1ccc(Cc2ccccc2)nc1:

| ion formed | atom | proton affinity (kJ/mol) |
| --- | --- | --- |
| CSc1ccc(Cc2ccccc2)[nH+]c1 | N | 977.6 |
| C[SH+]c1ccc(Cc2ccccc2)nc1 | S | 831.7 |

CS(=O)(=O)c1ccc(C#N)c(C(F)(F)F)c1:

| ion formed | atom | proton affinity (kJ/mol) |
| --- | --- | --- |
| CS(=O)(=O)c1ccc(C#[NH+])c(C(F)(F)F)c1 | N | 774.8 |
| CS(=O)(=[OH+])c1ccc(C#N)c(C(F)(F)F)c1 | O | 774.2 |

NCC(CO)CC(N)=O:

| ion formed | atom | proton affinity (kJ/mol) |
| --- | --- | --- |
| NC(=O)CC(C[NH3+])CO | N | 992.7 |

O=C(C=CCC(F)(F)F)CBr:

| ion formed | atom | proton affinity (kJ/mol) |
| --- | --- | --- |
| [OH+]=C(C=CCC(F)(F)F)CBr | O | 826.0 |

NC(=O)N1CCN(C(F)(F)F)CC1:

| ion formed | atom | proton affinity (kJ/mol) |
| --- | --- | --- |
| NC(=[OH+])N1CCN(C(F)(F)F)CC1 | O | 890.9 |
| NC(=O)N1CC[NH+](C(F)(F)F)CC1 | N | 866.4 |

N#Cc1cccc2cc(O)[nH]c12:

| ion formed | atom | proton affinity (kJ/mol) |
| --- | --- | --- |
| [NH+]#Cc1cccc2cc(O)[nH]c12 | N | 828.5 |
| N#Cc1cccc2cc([OH2+])[nH]c12 | O | 683.9 |

CC(=O)NCCC(Br)C(N)=O:

| ion formed | atom | proton affinity (kJ/mol) |
| --- | --- | --- |
| CC(=O)NCCC(Br)C(N)=[OH+] | O | 953.8 |
| CC(=[OH+])NCCC(Br)C(N)=O | O | 944.9 |

OB(O)c1cccc2nonc12:

| ion formed | atom | proton affinity (kJ/mol) |
| --- | --- | --- |
| OB(O)c1cccc2no[nH+]c12 | N | 874.6 |
| OB(O)c1cccc2[nH+]onc12 | N | 847.7 |